## Electron affinities of radicals, computed (gas phase, 298.15 K, machine-learned potential, ±0.5 kcal/mol)

radical	anion	electron affinity (kcal/mol)
[O]N=Cc1ccn[nH]1	[O-]N=Cc1ccn[nH]1	55.1
ON=CC1=CC=N[N]1	ON=Cc1ccn[n-]1	72.2
[CH2]C(=O)c1c[nH]c2cc(N)ccc12	[CH2-]C(=O)c1c[nH]c2cc(N)ccc12	41.0
CC(=O)c1c[nH]c2cc([NH])ccc12	CC(=O)c1c[nH]c2cc([NH-])ccc12	40.4
COC(=O)C1=C[N]c2cc(O)ccc21	COC(=O)c1c[n-]c2cc(O)ccc12	67.3
COC(=O)c1c[nH]c2cc([O])ccc12	COC(=O)c1c[nH]c2cc([O-])ccc12	51.9
[C]#Cc1cccc(OC(C)=O)c1N(C)C	[C-]#Cc1cccc(OC(C)=O)c1N(C)C	75.1
C#Cc1cccc(OC([CH2])=O)c1N(C)C	C#Cc1cccc(OC([CH2-])=O)c1N(C)C	53.2
[NH]N1CCC(F)C1	[NH-]N1CCC(F)C1	6.9
N#C[CH]C(CO)CC1CCC1	N#C[CH-]C(CO)CC1CCC1	45.4
N#CCC(C[O])CC1CCC1	N#CCC(C[O-])CC1CCC1	56.9
CCc1ccc(C([NH])=O)cn1	CCc1ccc(C([NH-])=O)cn1	73.9